**Electron affinities of radicals, computed (gas phase, 298.15 K, from a machine-learned potential, ±2 kJ/mol)**

radical	anion	electron affinity (kJ/mol)
[CH2]C(=O)c1cnc([N+](=O)[O-])nc1	[CH2-]C(=O)c1cnc([N+](=O)[O-])nc1	287.5
[NH]C1CC(C(=O)O)CCC1=O	[NH-]C1CC(C(=O)O)CCC1=O	162.2
N[C]1CC(C(=O)O)CCC1=O	N[C-]1CC(C(=O)O)CCC1=O	132.8
NC1C[C](C(=O)O)CCC1=O	NC1C[C-](C(=O)O)CCC1=O	198.6
NC1CC(C([O])=O)CCC1=O	NC1CC(C(=O)[O-])CCC1=O	368.0
NC1CC(C(=O)O)C[CH]C1=O	NC1CC(C(=O)O)C[CH-]C1=O	191.8
C=N[CH]C(C)=O	C=N[CH-]C(C)=O	183.9
[CH2]C(=O)CN=C	C=NCC([CH2-])=O	192.3
CP(C)c1nc([NH])c(N)[nH]1	CP(C)c1nc([NH-])c(N)[nH]1	100.8
CP(C)c1nc(N)c([NH])[nH]1	CP(C)c1nc(N)c([NH-])[nH]1	108.3
CP(C)C1=NC(N)=C(N)[N]1	CP(C)c1nc(N)c(N)[n-]1	168.1
[CH2]C(=O)C(C)(C)CCl	[CH2-]C(=O)C(C)(C)CCl	212.9
[CH2]C(=O)Nc1ncc(C(=O)O)cn1	[CH2-]C(=O)Nc1ncc(C(=O)O)cn1	222.0
CC(=O)[N]c1ncc(C(=O)O)cn1	CC(=O)[N-]c1ncc(C(=O)O)cn1	346.5
CC(=O)Nc1ncc(C([O])=O)cn1	CC(=O)Nc1ncc(C(=O)[O-])cn1	405.5